**Tautomers, calculated (gas phase, 298.15 K, machine-learned potential, ±2 kJ/mol)**

{"tautomer_a": "Cc1ccc2cc(C(N)=O)oc2c1", "tautomer_b": "Cc1ccc2cc(C(=N)O)oc2c1", "delta_h_a_to_b_kj_per_mol": 48.9, "delta_g_a_to_b_kj_per_mol": 51.5, "b_at_equilibrium": "<1"}
{"tautomer_a": "N#CCC(=O)c1cccc(S)c1", "tautomer_b": "N#CC=C(O)c1cccc(S)c1", "delta_h_a_to_b_kj_per_mol": 12.4, "delta_g_a_to_b_kj_per_mol": 12.9, "b_at_equilibrium": "<1"}
{"tautomer_a": "N#CCC(=O)c1cccc(S)c1", "tautomer_b": "N#CCC(=O)C1=CC=CC(=S)C1", "delta_h_a_to_b_kj_per_mol": 100.5, "delta_g_a_to_b_kj_per_mol": 99.8, "b_at_equilibrium": "<1"}
{"tautomer_a": "N#CCC(=O)c1cccc(S)c1", "tautomer_b": "N#CC=C(O)C1=CC=CC(=S)C1", "delta_h_a_to_b_kj_per_mol": 108.0, "delta_g_a_to_b_kj_per_mol": 109.0, "b_at_equilibrium": "<1"}
{"tautomer_a": "NC(=O)c1cc(O)cc([N+](=O)[O-])c1", "tautomer_b": "N=C(O)c1cc(O)cc([N+](=O)[O-])c1", "delta_h_a_to_b_kj_per_mol": 50.5, "delta_g_a_to_b_kj_per_mol": 51.9, "b_at_equilibrium": "<1"}
{"tautomer_a": "NC(=O)c1cc(O)cc([N+](=O)[O-])c1", "tautomer_b": "N=C(O)C1=CC([N+](=O)[O-])=CC(=O)C1", "delta_h_a_to_b_kj_per_mol": 133.0, "delta_g_a_to_b_kj_per_mol": 131.6, "b_at_equilibrium": "<1"}
{"tautomer_a": "NC(=O)c1cc(O)cc([N+](=O)[O-])c1", "tautomer_b": "NC(=O)C1=CC([N+](=O)[O-])=CC(=O)C1", "delta_h_a_to_b_kj_per_mol": 86.5, "delta_g_a_to_b_kj_per_mol": 82.7, "b_at_equilibrium": "<1"}
{"tautomer_a": "O=C1C=CC=CC1C1CO1", "tautomer_b": "O=C1CC=CC=C1C1CO1", "delta_h_a_to_b_kj_per_mol": -12.8, "delta_g_a_to_b_kj_per_mol": -15.0, "b_at_equilibrium": ">99"}
{"tautomer_a": "O=C1C=CC=CC1C1CO1", "tautomer_b": "Oc1ccccc1C1CO1", "delta_h_a_to_b_kj_per_mol": -95.5, "delta_g_a_to_b_kj_per_mol": -91.2, "b_at_equilibrium": ">99"}